Relaxed molecules, computed positions (Å). Atoms in no particular order

25
C9H12FNOS
H 0.036 2.163 0.221
H -1.067 0.469 -0.948
H -3.338 0.306 1.555
H 2.147 3.128 1.126
H 2.029 -1.547 -0.488
C -0.403 -0.363 -0.677
C 2.101 2.105 0.780
F 4.370 1.836 1.311
N -0.155 -1.275 -1.787
S -2.801 -1.569 0.176
C 3.235 0.004 0.380
C -1.056 -1.156 0.458
C 0.892 0.237 -0.180
C -3.484 0.059 0.505
H -1.019 -0.618 1.407
H -1.045 -1.642 -2.107
H -4.545 -0.009 0.280
H 4.146 -0.575 0.427
C 2.055 -0.531 -0.123
H -3.017 0.797 -0.143
C 3.232 1.314 0.825
O -2.981 -1.805 -1.283
H -0.533 -2.106 0.570
C 0.929 1.554 0.271
H 0.269 -0.770 -2.555

Bonds of each atom but hydrogen, with their lengths:
C6: H2 1.098, N9 1.458, C12 1.531, C13 1.511
C7: H4 1.081, C21 1.381, C24 1.391
F8: C21 1.343
N9: C6 1.458, H16 1.014, H25 1.012
S10: C12 1.815, C14 1.796, O22 1.489
C11: H18 1.080, C19 1.390, C21 1.384
C12: C6 1.531, S10 1.815, H15 1.092, H23 1.090
C13: C6 1.511, C19 1.395, C24 1.393
C14: H3 1.088, S10 1.796, H17 1.087, H20 1.087
C19: H5 1.080, C11 1.390, C13 1.395
C21: C7 1.381, F8 1.343, C11 1.384
O22: S10 1.489
C24: H1 1.082, C7 1.391, C13 1.393

Double bond: S10=O22
Aromatic bonds: C7:C21, C7:C24, C11:C19, C11:C21, C13:C19, C13:C24

SMILES: C[S@@](=O)C[C@H](N)c1ccc(F)cc1

Atoms in the order of the SMILES: C14, S10, O22, C12, C6, N9, C13, C24, C7, C21, F8, C11, C19


21
C5H10O5S
C 0.454 -0.094 -1.745
O 2.011 -1.369 -0.430
H 0.969 -1.272 1.635
O 0.142 1.074 0.266
O -1.689 0.610 -1.073
C -0.730 1.903 1.035
O 2.796 -0.040 -2.050
H -1.496 1.322 1.547
C -0.487 0.173 -0.586
C -0.096 -1.282 1.844
H -0.415 -0.373 2.342
H 0.541 0.823 -2.323
H -2.382 0.166 -0.528
H -0.363 -2.153 2.439
H -0.094 2.397 1.763
S -0.974 -1.471 0.297
H -1.212 2.642 0.400
C 1.809 -0.571 -1.311
H 3.619 -0.430 -1.728
O -2.426 -1.192 0.588
H 0.018 -0.862 -2.382

Bonds of each atom but hydrogen, with their lengths:
C1: C9 1.517, H12 1.087, C18 1.501, H21 1.089
O2: C18 1.206
O4: C6 1.428, C9 1.390
O5: C9 1.369, H13 0.987
C6: O4 1.428, H8 1.089, H15 1.086, H17 1.087
O7: C18 1.342, H19 0.966
C9: C1 1.517, O4 1.390, O5 1.369, S16 1.929
C10: H3 1.085, H11 1.084, H14 1.088, S16 1.789
S16: C9 1.929, C10 1.789, O20 1.507
C18: C1 1.501, O2 1.206, O7 1.342
O20: S16 1.507

Double bonds: O2=C18, S16=O20

SMILES: CO[C@@](O)(CC(=O)O)[S@@](C)=O

Atoms in the order of the SMILES: C6, O4, C9, O5, C1, C18, O2, O7, S16, C10, O20